Relaxed molecules, computed positions (Å). Atoms in no particular order

C1: at (-0.417, 1.635, 0.200)
H2: at (-0.119, -0.993, -0.488)
C3: at (-0.289, 0.818, 2.577)
H4: at (0.184, -1.951, -2.903)
H5: at (2.146, -1.476, -1.019)
H6: at (1.135, 1.662, -1.293)
O7: at (-0.665, -0.128, -2.206)
C8: at (0.345, -0.331, -1.220)
H9: at (-2.186, -1.430, 4.260)
H10: at (2.983, 0.473, -2.117)
H11: at (-0.287, 0.434, -2.890)
C12: at (-2.485, -0.839, 2.217)
C13: at (0.747, 0.968, -0.543)
H14: at (3.098, -0.889, -3.267)
H15: at (1.558, 0.763, 0.161)
H16: at (-0.081, 2.601, 0.579)
C17: at (1.520, -1.098, -1.832)
H18: at (-0.230, 0.052, 4.579)
F19: at (1.663, 0.474, -3.635)
H20: at (0.563, 1.470, 2.725)
C21: at (-0.736, 0.020, 3.625)
H22: at (-2.540, -0.061, 0.215)
C23: at (-2.036, -0.037, 1.173)
H24: at (-3.342, -1.482, 2.070)
C25: at (2.420, -0.251, -2.705)
H26: at (-1.222, 1.824, -0.510)
C27: at (-0.932, 0.801, 1.339)
C28: at (-1.836, -0.812, 3.446)
O29: at (1.037, -2.216, -2.543)

SMILES: O[C@H](CCc1ccccc1)[C@@H](O)CF

C1: at (-0.527, 1.848, 0.022)
H2: at (2.396, -2.934, 0.428)
N3: at (-2.208, 4.347, 2.147)
H4: at (-0.520, 2.998, -1.809)
H5: at (0.840, -4.120, -1.142)
H6: at (1.064, -2.623, 1.529)
C7: at (-0.817, 3.017, -0.768)
C8: at (-1.425, 4.130, -0.308)
H9: at (-0.815, 1.858, 1.068)
C10: at (0.395, -0.428, 0.261)
H11: at (0.126, -0.433, 1.312)
C12: at (0.083, 0.762, -0.496)
C13: at (0.585, -3.968, -0.093)
C14: at (1.319, -2.754, 0.476)
H15: at (1.256, -1.483, -1.327)
H16: at (0.362, 0.766, -1.546)
C17: at (0.996, -1.504, -0.272)
C18: at (-1.857, 4.252, 1.046)
H19: at (-0.494, -3.830, -0.026)
H20: at (-1.610, 4.974, -0.954)
H21: at (0.849, -4.872, 0.452)

SMILES: CC/C=C/C=C/C=C\C#N

H1: at (1.534, -1.399, -2.262)
C2: at (-0.590, -0.161, -0.492)
O3: at (-2.597, 0.650, 0.986)
C4: at (-0.204, 0.334, 2.106)
H5: at (0.700, -0.249, 1.947)
H6: at (-0.552, 0.250, 3.131)
H7: at (-0.057, 1.377, 1.833)
H8: at (0.551, 0.031, -2.667)
S9: at (-1.497, -0.339, 1.058)
H10: at (-1.218, 0.271, -1.279)
H11: at (2.110, 0.200, -1.823)
C12: at (1.218, -0.414, -1.924)
N13: at (0.600, -0.551, -0.616)

SMILES: C/N=C/[S@@](C)=O

H1: at (3.056, 1.982, -4.496)
C2: at (-1.608, -0.492, 4.703)
C3: at (0.834, -0.401, -3.614)
C4: at (-0.610, 0.179, -1.868)
H5: at (3.276, 0.495, -6.460)
H6: at (-2.690, 1.637, 1.863)
C7: at (-2.221, 0.780, 1.393)
C8: at (-2.147, -0.462, 2.230)
C9: at (0.620, -0.063, 5.514)
H10: at (-0.872, -1.062, -0.220)
C11: at (2.467, 1.078, -4.561)
H12: at (-0.737, 1.139, -2.354)
C13: at (-0.712, -0.367, 5.762)
H14: at (-1.056, -0.508, 6.777)
H15: at (2.086, 0.361, 4.002)
C16: at (-1.736, 0.931, 0.151)
H17: at (0.361, -2.151, -4.741)
H18: at (1.518, 1.396, -2.655)
H19: at (-2.644, -0.734, 4.901)
C20: at (2.595, 0.242, -5.662)
H21: at (1.936, -1.586, -6.577)
C22: at (1.050, 0.122, 4.202)
C23: at (1.841, -0.927, -5.726)
H24: at (-1.856, 1.899, -0.325)
H25: at (-1.846, -1.314, 1.622)
O26: at (-0.038, -0.798, -2.629)
H27: at (1.318, 0.031, 6.334)
C28: at (0.958, -1.252, -4.707)
H29: at (0.487, 0.161, 2.132)
C30: at (0.153, 0.003, 3.150)
C31: at (1.591, 0.761, -3.525)
C32: at (-1.186, -0.313, 3.388)
C33: at (-1.045, -0.077, -0.630)
H34: at (-3.139, -0.693, 2.624)

SMILES: C(=C/Cc1ccccc1)/C=C/Oc1ccccc1